Acidities, computed (gas phase, 298.15 K, ±0.5 kcal/mol)

**Nc1cc2ccc(Br)cc2o1**

| ion formed | atom | deprotonation enthalpy (kcal/mol) |
| --- | --- | --- |
| [NH-]c1cc2ccc(Br)cc2o1 | N | 345.5 |

**Nc1cc2ccc(C(=O)O)cc2o1**

| ion formed | atom | deprotonation enthalpy (kcal/mol) |
| --- | --- | --- |
| [NH-]c1cc2ccc(C(=O)O)cc2o1 | N | 339.8 |
| Nc1cc2ccc(C(=O)[O-])cc2o1 | O | 342.3 |

**Nc1cc2ccc(C(F)(F)F)cc2o1**

| ion formed | atom | deprotonation enthalpy (kcal/mol) |
| --- | --- | --- |
| [NH-]c1cc2ccc(C(F)(F)F)cc2o1 | N | 341.4 |

**Nc1cc2ccc(C=O)cc2o1**

| ion formed | atom | deprotonation enthalpy (kcal/mol) |
| --- | --- | --- |
| [NH-]c1cc2ccc(C=O)cc2o1 | N | 337.6 |

**Nc1cc2ccc(Cc3ccccc3)cc2o1**

| ion formed | atom | deprotonation enthalpy (kcal/mol) |
| --- | --- | --- |
| [NH-]c1cc2ccc(Cc3ccccc3)cc2o1 | N | 349.3 |

**Nc1cc2ccc(Cl)cc2o1**

| ion formed | atom | deprotonation enthalpy (kcal/mol) |
| --- | --- | --- |
| [NH-]c1cc2ccc(Cl)cc2o1 | N | 346.2 |

**Nc1cc2ccc(F)cc2o1**

| ion formed | atom | deprotonation enthalpy (kcal/mol) |
| --- | --- | --- |
| [NH-]c1cc2ccc(F)cc2o1 | N | 349.0 |

**Nc1cc2ccc(S)cc2o1**

| ion formed | atom | deprotonation enthalpy (kcal/mol) |
| --- | --- | --- |
| Nc1cc2ccc([S-])cc2o1 | S | 341.2 |
| [NH-]c1cc2ccc(S)cc2o1 | N | 345.4 |